Calculated conformers (gas phase, atoms numbered as in the SMILES, hydrogens last, ±0.4 kJ/mol)

**CCc1cocc1NC(C)=O**

{"conformer": "1", "shape": "C1-C2-C3-C4 105°; C6-C7-N8-C9 1°; C7-N8-C9-C10 179°", "energy_above_the_lowest_kj_per_mol": 0.00}
{"conformer": "2", "shape": "C1-C2-C3-C4 -106°; C6-C7-N8-C9 -1°; C7-N8-C9-C10 -177°", "energy_above_the_lowest_kj_per_mol": 0.15}
{"conformer": "3", "shape": "C1-C2-C3-C4 0°; C6-C7-N8-C9 0°; C7-N8-C9-C10 1°", "energy_above_the_lowest_kj_per_mol": 12.91}
{"conformer": "4", "shape": "C1-C2-C3-C4 -106°; C6-C7-N8-C9 10°; C7-N8-C9-C10 0°", "energy_above_the_lowest_kj_per_mol": 13.64}
{"conformer": "5", "shape": "C1-C2-C3-C4 -103°; C6-C7-N8-C9 -9°; C7-N8-C9-C10 1°", "energy_above_the_lowest_kj_per_mol": 13.89}

**CCc1cocc1[N+](=O)[O-]**

{"conformer": "1", "shape": "C1-C2-C3-C4 0°; C6-C7-N8-O9 179°", "energy_above_the_lowest_kj_per_mol": 0.00}
{"conformer": "2", "shape": "C1-C2-C3-C4 105°; C6-C7-N8-O9 -2°", "energy_above_the_lowest_kj_per_mol": 0.06}

**CN(C)c1cocc1C(C)(C)C**

{"conformer": "1", "shape": "C1-N2-C4-C5 -61°; C7-C8-C9-C10 120°", "energy_above_the_lowest_kj_per_mol": 0.00}
{"conformer": "2", "shape": "C1-N2-C4-C5 -48°; C7-C8-C9-C10 116°", "energy_above_the_lowest_kj_per_mol": 0.03}
{"conformer": "3", "shape": "C1-N2-C4-C5 16°; C7-C8-C9-C10 -23°", "energy_above_the_lowest_kj_per_mol": 5.32}

**CN(C)c1cocc1CN**

{"conformer": "1", "shape": "C1-N2-C4-C5 121°; C7-C8-C9-N10 122°; C8-C9-N10-H21 -64°", "energy_above_the_lowest_kj_per_mol": 0.00}
{"conformer": "2", "shape": "C1-N2-C4-C5 6°; C7-C8-C9-N10 98°; C8-C9-N10-H21 -175°", "energy_above_the_lowest_kj_per_mol": 1.36}
{"conformer": "3", "shape": "C1-N2-C4-C5 6°; C7-C8-C9-N10 -19°; C8-C9-N10-H21 178°", "energy_above_the_lowest_kj_per_mol": 2.49}
{"conformer": "4", "shape": "C1-N2-C4-C5 -116°; C7-C8-C9-N10 2°; C8-C9-N10-H21 71°", "energy_above_the_lowest_kj_per_mol": 7.56}

**COC(=O)c1ccoc1**

{"conformer": "1", "shape": "C1-O2-C3-O4 0°; O2-C3-C5-C6 -180°", "energy_above_the_lowest_kj_per_mol": 0.00}
{"conformer": "2", "shape": "C1-O2-C3-O4 0°; O2-C3-C5-C6 0°", "energy_above_the_lowest_kj_per_mol": 0.94}

**COC(=O)c1cocc1C**

{"conformer": "1", "shape": "C1-O2-C3-O4 0°; O2-C3-C5-C6 0°", "energy_above_the_lowest_kj_per_mol": 0.00}
{"conformer": "2", "shape": "C1-O2-C3-O4 0°; O2-C3-C5-C6 180°", "energy_above_the_lowest_kj_per_mol": 2.73}